Calculated geometry of C(=C\C1CCCCCC1)/c1cccc2ccccc12, C19H22 (isolated molecules, Å, at the energy minimum):

Rotational constants (GHz): 0.899, 0.151, 0.136

41
C(=C\C1CCCCCC1)/c1cccc2ccccc12 C19H22
C 0.6169 -0.4010 0.4682
C -0.0913 -0.2380 -0.6538
C -1.5803 -0.0865 -0.7188
C -2.1858 -1.1425 -1.6582
C -3.6036 -1.5572 -1.2671
C -4.6967 -0.5243 -1.5171
C -4.4496 0.8630 -0.9276
C -3.3264 1.6198 -1.6390
C -1.9152 1.3626 -1.1089
C 2.0764 -0.5945 0.4963
C 2.6832 -1.4145 -0.4311
C 4.0773 -1.6231 -0.4315
C 4.8649 -1.0196 0.5126
C 4.2870 -0.1740 1.4908
C 5.0875 0.4652 2.4699
C 4.5280 1.2983 3.4027
C 3.1363 1.5321 3.3928
C 2.3364 0.9245 2.4582
C 2.8836 0.0485 1.4863
H 0.0921 -0.4026 1.4185
H 0.4347 -0.1912 -1.6052
H -1.9763 -0.2786 0.2833
H -1.5544 -2.0328 -1.6212
H -2.1584 -0.7869 -2.6930
H -3.8666 -2.4696 -1.8066
H -3.5951 -1.8219 -0.2053
H -5.6362 -0.9210 -1.1258
H -4.8378 -0.4093 -2.5962
H -5.3734 1.4364 -1.0218
H -4.2419 0.7908 0.1444
H -3.5109 2.6938 -1.5796
H -3.3700 1.3686 -2.7018
H -1.7346 1.9871 -0.2310
H -1.1968 1.6937 -1.8642
H 2.0673 -1.9274 -1.1574
H 4.5170 -2.2755 -1.1727
H 5.9346 -1.1811 0.5271
H 6.1544 0.2837 2.4643
H 5.1492 1.7821 4.1431
H 2.6999 2.1978 4.1240
H 1.2746 1.1250 2.4522